Conformers of C#C[C@H]1C[C@H]2CCCC[C@H](C(F)F)[C@@H]2C1 (computed, gas phase, atoms numbered as in the SMILES, hydrogens last, machine-learned potential, ±0.1 kcal/mol)

conformer	shape	energy above the lowest (kcal/mol)
1	C9-C10-C11-F12 -67°	0.00
2	C9-C10-C11-F12 -63°	0.25
3	C9-C10-C11-F12 -79°	0.43
4	C9-C10-C11-F12 53°	1.08